Geometry and vibrations (computed, gas phase, Å, at the energy minimum)

C=CC[C@H](Cl)CC(F)(F)F, C6H8ClF3:

18
C=CC[C@H](Cl)CC(F)(F)F
H -2.0666 -1.3736 -0.4420
C -1.7209 -0.5618 0.1866
H -1.5403 0.1533 2.1619
H -2.3550 -1.4936 1.9649
Cl -0.2063 -0.8951 -2.6082
H -0.8379 1.3774 0.2116
H -1.7758 1.0266 -1.2350
C 1.9400 0.5053 0.5553
F 1.1219 0.8771 1.5488
H 0.8828 -1.2717 0.1201
C 1.2836 -0.4242 -0.4335
H 0.5918 1.1205 -1.7592
F 2.9984 -0.0823 1.1214
H 2.0739 -0.7833 -1.0890
F 2.3753 1.6297 -0.0314
C 0.1947 0.2362 -1.2682
C -1.8790 -0.6386 1.5071
C -1.0806 0.5980 -0.5113

Vibrational wavenumbers, cm⁻¹: 36, 70, 84, 131, 163, 216, 253, 285, 368, 377, 448, 498, 544, 561, 645, 687, 746, 847, 894, 902, 938, 951, 1016, 1033, 1088, 1137, 1173, 1187, 1257, 1272, 1286, 1306, 1323, 1359, 1383, 1422, 1463, 1478, 1487, 1694, 3052, 3086, 3103, 3116, 3145, 3147, 3167, 3240
Zero-point energy: 353 kJ/mol
Entropy at 298.15 K (vibrations below 60 cm^-1 counted as 60): 426.4 J/(mol K)
Rotational constants (GHz): 1.375, 0.807, 0.598

C=CC[C@H](Cl)CC(N)=O, C6H10ClNO:

19
C=CC[C@H](Cl)CC(N)=O
H 0.6970 -0.9489 0.2655
H -1.4305 0.2433 0.8876
C -0.6857 0.6666 0.2169
C 0.9060 0.1400 2.0626
H 2.5724 1.3211 1.8466
H 0.2062 -1.2120 -3.0173
H -0.2990 0.8667 -1.8868
Cl -0.6808 2.4326 0.5672
H -0.7768 -2.7301 -2.6360
H 2.1828 0.8584 3.4579
C -0.5808 -1.6852 -2.4444
C -1.0734 0.4515 -1.2396
H 1.4514 0.6292 0.0109
C -1.2848 -0.9994 -1.5457
N 2.0649 0.7227 2.4695
C 0.6759 0.1003 0.5657
H -2.0673 -1.5031 -0.9878
H -1.9926 1.0078 -1.4295
O 0.1150 -0.3615 2.8364

Vibrational wavenumbers, cm⁻¹: 34, 57, 78, 92, 148, 194, 308, 342, 356, 379, 433, 445, 540, 587, 622, 716, 734, 865, 924, 944, 946, 964, 1018, 1038, 1091, 1120, 1152, 1198, 1244, 1283, 1298, 1325, 1346, 1370, 1424, 1460, 1475, 1490, 1633, 1694, 1773, 3044, 3052, 3091, 3103, 3116, 3142, 3152, 3238, 3599, 3737
Zero-point energy: 409 kJ/mol
Entropy at 298.15 K (vibrations below 60 cm^-1 counted as 60): 427.0 J/(mol K)
Rotational constants (GHz): 1.736, 0.867, 0.664

C=CC[C@H](Cl)CC1CC1, C8H13Cl:

22
C=CC[C@H](Cl)CC1CC1
C -1.0228 -1.7197 -2.5444
C -0.4219 0.5332 0.3866
H -0.9868 -2.8780 0.4386
H 2.6015 1.7884 1.5752
H -2.0595 -1.6033 -0.1300
C 1.8786 1.6372 0.7887
H 0.6472 -2.3158 -1.4409
H -1.4769 0.8138 0.4410
C -0.2782 -0.9064 0.8438
H 0.1995 1.5740 2.2163
C 0.9092 2.7510 0.4928
H 0.6237 2.9026 -0.5380
C 0.4301 1.4978 1.1631
H 2.2324 1.0516 -0.0483
H -0.1331 0.5714 -0.6677
H -2.0564 -1.3992 -2.5450
Cl -0.9093 -1.0685 2.5237
H -0.5305 -1.8150 -3.5012
C -1.0127 -1.9012 -0.0471
H 0.7767 -1.1707 0.9161
H 0.9786 3.6518 1.0825
C -0.3894 -1.9954 -1.4058

Vibrational wavenumbers, cm⁻¹: 48, 73, 88, 91, 152, 202, 279, 337, 343, 416, 438, 475, 626, 723, 783, 813, 842, 888, 919, 931, 943, 959, 1006, 1018, 1039, 1049, 1076, 1100, 1138, 1151, 1164, 1204, 1226, 1237, 1248, 1298, 1315, 1327, 1349, 1384, 1434, 1460, 1473, 1481, 1489, 1520, 1694, 3024, 3043, 3067, 3080, 3097, 3138, 3139, 3145, 3147, 3177, 3226, 3237, 3240
Zero-point energy: 502 kJ/mol
Entropy at 298.15 K (vibrations below 60 cm^-1 counted as 60): 423.0 J/(mol K)
Rotational constants (GHz): 1.443, 0.934, 0.622